Reaction enthalpies from bond strengths (calculated, gas phase, 298.15 K, bond dissociation enthalpies in kJ/mol, from a machine-learned potential, ±2 kJ/mol)

COC(=O)C1CN1CCO + O -> OO + CCN1CC1C(=O)OC: ΔH 261 kJ/mol
  broken: O-C in COC(=O)C1CN1CCO 403, O-H in O 496
  formed: O-O in OO 210, C-H in CCN1CC1C(=O)OC 428